# Conformers, calculated (gas phase, atoms numbered as in the SMILES, hydrogens last, machine-learned potential, ±0.4 kJ/mol)

## O=[N+]([O-])c1ncnc(S[C@H]2CC[C@]2(Cl)C(F)(F)F)n1

conformer: shape | energy above the lowest (kJ/mol)
1: O1-N2-C4-N5 138°; N7-C8-S9-C10 179°; C8-S9-C10-C11 158°; C12-C13-C15-F16 -55° | 0.0
2: O1-N2-C4-N5 137°; N7-C8-S9-C10 -179°; C8-S9-C10-C11 77°; C12-C13-C15-F16 -172° | 1.1
3: O1-N2-C4-N5 -49°; N7-C8-S9-C10 178°; C8-S9-C10-C11 180°; C12-C13-C15-F16 67° | 1.7
4: O1-N2-C4-N5 40°; N7-C8-S9-C10 177°; C8-S9-C10-C11 85°; C12-C13-C15-F16 -52° | 2.1
5: O1-N2-C4-N5 -59°; N7-C8-S9-C10 -5°; C8-S9-C10-C11 180°; C12-C13-C15-F16 -171° | 3.8

## O=[N+]([O-])c1ncnc(S[C@H]2CC[C@@]2(Cl)C(F)(F)F)n1

1: O1-N2-C4-N5 133°; N7-C8-S9-C10 180°; C8-S9-C10-C11 168°; C12-C13-C15-F16 171° | 0.0
2: O1-N2-C4-N5 138°; N7-C8-S9-C10 -179°; C8-S9-C10-C11 74°; C12-C13-C15-F16 -69° | 1.0
3: O1-N2-C4-N5 61°; N7-C8-S9-C10 -2°; C8-S9-C10-C11 166°; C12-C13-C15-F16 171° | 3.0
4: O1-N2-C4-N5 -67°; N7-C8-S9-C10 -1°; C8-S9-C10-C11 83°; C12-C13-C15-F16 -68° | 5.4

## Cc1cc(C(=O)O)c(CNC(=O)N2CCC2)c(S(N)(=O)=O)c1

1: C3-C4-C5-O6 -154°; C4-C5-O7-H27 -178°; C4-C8-C9-N10 -76°; C8-C9-N10-C11 -127°; C9-N10-C11-O12 15°; hydrogen bond N10-H···O6 2.07 Å; hydrogen bond N19-H···O12 1.81 Å | 0.0
2: C3-C4-C5-O6 -154°; C4-C5-O7-H27 -178°; C4-C8-C9-N10 -76°; C8-C9-N10-C11 -126°; C9-N10-C11-O12 13°; hydrogen bond N10-H···O6 2.07 Å; hydrogen bond N19-H···O12 1.81 Å | 0.1
3: C3-C4-C5-O6 -153°; C4-C5-O7-H27 -178°; C4-C8-C9-N10 -77°; C8-C9-N10-C11 -124°; C9-N10-C11-O12 9°; hydrogen bond N10-H···O6 2.07 Å; hydrogen bond N19-H···O12 1.80 Å | 0.4
4: C3-C4-C5-O6 -131°; C4-C5-O7-H27 8°; C4-C8-C9-N10 -100°; C8-C9-N10-C11 -116°; C9-N10-C11-O12 -11°; hydrogen bond N19-H···O12 1.82 Å | 21.7

## C=COC/C=C\[Si](C)(C)C

1: C1-C2-O3-C4 0°; C2-O3-C4-C5 -179°; O3-C4-C5-C6 -125°; C5-C6-Si7-C8 -63° | 0.0
2: C1-C2-O3-C4 0°; C2-O3-C4-C5 176°; O3-C4-C5-C6 -45°; C5-C6-Si7-C8 -156° | 1.4
3: C1-C2-O3-C4 2°; C2-O3-C4-C5 -74°; O3-C4-C5-C6 154°; C5-C6-Si7-C8 53° | 1.8
4: C1-C2-O3-C4 -4°; C2-O3-C4-C5 75°; O3-C4-C5-C6 46°; C5-C6-Si7-C8 -88° | 3.8
5: C1-C2-O3-C4 -2°; C2-O3-C4-C5 75°; O3-C4-C5-C6 -154°; C5-C6-Si7-C8 -88° | 5.2

## CO[C@H]1C[C@](S)(Oc2ccc(N(C)C)nc2)[C@H](C(F)(F)NO)O1

1: C1-O2-C3-C4 177°; C4-C5-S6-H30 -164°; C4-C5-O7-C8 -12°; C5-O7-C8-C9 -88°; C10-C11-N12-C13 165° | 0.0
2: C1-O2-C3-C4 175°; C4-C5-S6-H30 173°; C4-C5-O7-C8 53°; C5-O7-C8-C9 88°; C10-C11-N12-C13 15° | 0.2
3: C1-O2-C3-C4 177°; C4-C5-S6-H30 172°; C4-C5-O7-C8 36°; C5-O7-C8-C9 -110°; C10-C11-N12-C13 -15° | 1.9
4: C1-O2-C3-C4 176°; C4-C5-S6-H30 174°; C4-C5-O7-C8 50°; C5-O7-C8-C9 85°; C10-C11-N12-C13 164° | 2.5
5: C1-O2-C3-C4 178°; C4-C5-S6-H30 38°; C4-C5-O7-C8 30°; C5-O7-C8-C9 -126°; C10-C11-N12-C13 -16° | 7.3

## CO[C@H]1C[C@](S)(Oc2ccc(N(C)C)nc2)[C@@H](C(F)(F)NO)O1

1: C1-O2-C3-C4 176°; C4-C5-S6-H30 66°; C4-C5-O7-C8 -162°; C5-O7-C8-C9 97°; C10-C11-N12-C13 164°; hydrogen bond N21-H···O2 2.06 Å | 0.0
2: C1-O2-C3-C4 180°; C4-C5-S6-H30 165°; C4-C5-O7-C8 -170°; C5-O7-C8-C9 -88°; C10-C11-N12-C13 17° | 8.9
3: C1-O2-C3-C4 -179°; C4-C5-S6-H30 169°; C4-C5-O7-C8 -172°; C5-O7-C8-C9 -89°; C10-C11-N12-C13 17° | 14.0
4: C1-O2-C3-C4 179°; C4-C5-S6-H30 73°; C4-C5-O7-C8 -161°; C5-O7-C8-C9 95°; C10-C11-N12-C13 15° | 14.0
5: C1-O2-C3-C4 -64°; C4-C5-S6-H30 -163°; C4-C5-O7-C8 36°; C5-O7-C8-C9 -126°; C10-C11-N12-C13 -15° | 17.7